**Calculated reaction energies (isolated molecules, 298.15 K, machine-learned potential, ±3 kJ/mol)**

reaction	type	reaction enthalpy (kJ/mol)	Gibbs energy of reaction (kJ/mol)	log10 K
Cc1ccc(C2CCCC2)cc1 ((4-methylphenyl)cyclopentane) + O[N+](=O)[O-] (nitric acid) ⇌ Cc1ccc(C2CCCC2)cc1[N+](=O)[O-] + O (water)	nitration of the aromatic ring with nitric acid	-123.8	-114.3	20.0
CC(=O)c1cc(C=O)no1 + NO (hydroxylamine) ⇌ CC(=NO)c1cc(C=O)no1 + O (water)	oxime formation	-52.0	-43.1	7.5
C=CCNC(=O)NCS + C=CC=C (1,3-butadiene) ⇌ O=C(NCS)NCC1CC=CCC1	Diels-Alder reaction with 1,3-butadiene	-168.0	-104.8	18.4
C=CC(Cc1ccccc1)OC(C)=O + BrBr (bromine) ⇌ CC(=O)OC(Cc1ccccc1)C(Br)CBr	addition of bromine to the C=C bond	-121.9	-71.1	12.5
C=CC=C=CCF + BrBr (bromine) ⇌ FCC=C=CC(Br)CBr	addition of bromine to the C=C bond	-107.1	-59.3	10.4
CC(=O)c1cc(-c2ccccc2)cc(F)n1 + C#N (hydrogen cyanide) ⇌ CC(O)(C#N)c1cc(-c2ccccc2)cc(F)n1	addition of hydrogen cyanide to the carbonyl group	-39.9	9.6	-1.7